Reaction enthalpies from bond strengths (computed, isolated molecules, 298.15 K, bond dissociation enthalpies in kJ/mol, ±2 kJ/mol)

CC(=O)Oc1cscc1C(C)C + S → CC(=O)Oc1cscc1S + CCC; broken C-C in CC(=O)Oc1cscc1C(C)C 441.9, S-H in S 380.5; formed C-S in CC(=O)Oc1cscc1S 384.8, C-H in CCC 411.8; ΔH 822.4 - 796.6 = 25.8 kJ/mol